Conformers (calculated, isolated molecules, atoms numbered as in the SMILES, hydrogens last, ±0.1 kcal/mol):

CO[C@H]1C[C@@H](C[C@H](O)/C=C/O[C@H]2CCCCC[C@H]2N)S1

conformer,shape,ΔE (kcal/mol)
1,C1-O2-C3-C4 -174°; C4-C5-C6-C7 170°; C5-C6-C7-O8 -174°; C6-C7-O8-H31 -174°; C6-C7-C9-C10 -119°,0.00
2,C1-O2-C3-C4 -174°; C4-C5-C6-C7 168°; C5-C6-C7-O8 179°; C6-C7-O8-H31 175°; C6-C7-C9-C10 103°,1.60
3,C1-O2-C3-C4 -50°; C4-C5-C6-C7 166°; C5-C6-C7-O8 -179°; C6-C7-O8-H31 -172°; C6-C7-C9-C10 -119°,1.97
4,C1-O2-C3-C4 -49°; C4-C5-C6-C7 -71°; C5-C6-C7-O8 70°; C6-C7-O8-H31 -174°; C6-C7-C9-C10 -117°,2.74
5,C1-O2-C3-C4 79°; C4-C5-C6-C7 -79°; C5-C6-C7-O8 -174°; C6-C7-O8-H31 -170°; C6-C7-C9-C10 -122°,3.14

S=C(NOc1ccccc1)Nc1ccncc1

conformer,shape,ΔE (kcal/mol)
1,S1-C2-N3-O4 159°; C2-N3-O4-C5 115°; N3-O4-C5-C6 171°; S1-C2-N11-C12 4°; C2-N11-C12-C13 11°,0.00
2,S1-C2-N3-O4 -158°; C2-N3-O4-C5 -114°; N3-O4-C5-C6 -173°; S1-C2-N11-C12 -2°; C2-N11-C12-C13 -5°,0.02
3,S1-C2-N3-O4 -156°; C2-N3-O4-C5 -123°; N3-O4-C5-C6 1°; S1-C2-N11-C12 0°; C2-N11-C12-C13 4°,0.24
4,S1-C2-N3-O4 159°; C2-N3-O4-C5 -78°; N3-O4-C5-C6 -173°; S1-C2-N11-C12 -4°; C2-N11-C12-C13 -162°,0.66
5,S1-C2-N3-O4 -141°; C2-N3-O4-C5 -138°; N3-O4-C5-C6 -15°; S1-C2-N11-C12 -159°; C2-N11-C12-C13 -142°,2.79

C=C(/C=C/S(C)(=O)=O)[Si](C)(C)C

conformer,shape,ΔE (kcal/mol)
1,C1-C2-C3-C4 -179°; C3-C4-S5-C6 -112°; C1-C2-Si9-C10 0°,0.00
2,C1-C2-C3-C4 -43°; C3-C4-S5-C6 115°; C1-C2-Si9-C10 2°,1.52
3,C1-C2-C3-C4 -46°; C3-C4-S5-C6 -111°; C1-C2-Si9-C10 122°,1.58

CCc1nc(C(C)=O)c[nH]1

conformer,shape,ΔE (kcal/mol)
1,C1-C2-C3-N4 -87°; N4-C5-C6-C7 0°,0.00
2,C1-C2-C3-N4 -60°; N4-C5-C6-C7 -180°,3.92

C#Cc1cccc(NC(=O)CCO)c1

conformer,shape,ΔE (kcal/mol)
1,C6-C7-N8-C9 1°; C7-N8-C9-O10 -2°; N8-C9-C11-C12 169°; C9-C11-C12-O13 65°; C11-C12-O13-H24 -64°; hydrogen bond O13-H···O10 2.09 Å,0.00
2,C6-C7-N8-C9 175°; C7-N8-C9-O10 2°; N8-C9-C11-C12 -172°; C9-C11-C12-O13 -64°; C11-C12-O13-H24 64°; hydrogen bond O13-H···O10 2.10 Å,0.32
3,C6-C7-N8-C9 -2°; C7-N8-C9-O10 0°; N8-C9-C11-C12 -47°; C9-C11-C12-O13 73°; C11-C12-O13-H24 -175°; hydrogen bond N8-H···O13 1.98 Å,0.60
4,C6-C7-N8-C9 177°; C7-N8-C9-O10 0°; N8-C9-C11-C12 -45°; C9-C11-C12-O13 73°; C11-C12-O13-H24 -178°; hydrogen bond N8-H···O13 1.98 Å,0.94

O=CN([C@H]1CCCOC1)S(=O)(=O)c1c(C(=O)O)cccc1[N+](=O)[O-]

conformer,shape,ΔE (kcal/mol)
1,O1-C2-N3-C4 -3°; C2-N3-C4-C5 149°; C2-N3-S10-O11 134°; N3-S10-C13-C14 -141°; C13-C14-C15-O16 128°; N3 on C4 equatorial,0.00
2,O1-C2-N3-C4 2°; C2-N3-C4-C5 -60°; C2-N3-S10-O11 2°; N3-S10-C13-C14 137°; C13-C14-C15-O16 -130°; N3 on C4 equatorial,0.46
3,O1-C2-N3-C4 2°; C2-N3-C4-C5 112°; C2-N3-S10-O11 137°; N3-S10-C13-C14 -112°; C13-C14-C15-O16 85°; N3 on C4 equatorial,0.64
4,O1-C2-N3-C4 -169°; C2-N3-C4-C5 -97°; C2-N3-S10-O11 154°; N3-S10-C13-C14 -113°; C13-C14-C15-O16 -122°; N3 on C4 axial; hydrogen bond O17-H···O1 1.73 Å,1.36
5,O1-C2-N3-C4 2°; C2-N3-C4-C5 161°; C2-N3-S10-O11 -3°; N3-S10-C13-C14 -36°; C13-C14-C15-O16 -62°; N3 on C4 axial; hydrogen bond O17-H···O8 1.78 Å,3.11